# Calculated conformers (gas phase, atoms numbered as in the SMILES, hydrogens last, ±0.4 kJ/mol)

## CC#C[SiH2]Cc1ccc(Cl)cc1

conformer  shape                                 relative energy (kJ/mol)
1          C3-Si4-C5-C6 -62°; Si4-C5-C6-C7 88°   0.00
2          C3-Si4-C5-C6 180°; Si4-C5-C6-C7 -89°  1.00

## CC(=O)NNC(=O)NCc1ccccc1

conformer  shape                                                                                                                       relative energy (kJ/mol)
1          C1-C2-N4-N5 172°; C2-N4-N5-C6 80°; N4-N5-C6-O7 -157°; N5-C6-N8-C9 -170°; C6-N8-C9-C10 108°                                  0.00
2          C1-C2-N4-N5 -14°; C2-N4-N5-C6 83°; N4-N5-C6-O7 -160°; N5-C6-N8-C9 -164°; C6-N8-C9-C10 79°                                   1.03
3          C1-C2-N4-N5 -10°; C2-N4-N5-C6 110°; N4-N5-C6-O7 170°; N5-C6-N8-C9 -161°; C6-N8-C9-C10 85°                                   3.48
4          C1-C2-N4-N5 13°; C2-N4-N5-C6 -117°; N4-N5-C6-O7 -165°; N5-C6-N8-C9 -174°; C6-N8-C9-C10 90°                                  4.45
5          C1-C2-N4-N5 173°; C2-N4-N5-C6 -123°; N4-N5-C6-O7 -14°; N5-C6-N8-C9 167°; C6-N8-C9-C10 -87°; hydrogen bond N5-H···O3 2.11 Å  6.08

## CP(C)[C@@]1(SCc2cccc(C=O)c2)CCO[C@H](F)O1

conformer  shape                                                                                                                                                     relative energy (kJ/mol)
1          C1-P2-C4-S5 -45°; P2-C4-S5-C6 -153°; C4-S5-C6-C7 -65°; S5-C6-C7-C8 -71°; C10-C11-C12-O13 -1°; P2 on C4 axial; S5 on C4 equatorial; F19 on C18 equatorial  0.00
2          C1-P2-C4-S5 57°; P2-C4-S5-C6 -171°; C4-S5-C6-C7 -85°; S5-C6-C7-C8 133°; C10-C11-C12-O13 -180°                                                             0.34
3          C1-P2-C4-S5 58°; P2-C4-S5-C6 -171°; C4-S5-C6-C7 173°; S5-C6-C7-C8 -91°; C10-C11-C12-O13 0°                                                                3.63
4          C1-P2-C4-S5 60°; P2-C4-S5-C6 -167°; C4-S5-C6-C7 173°; S5-C6-C7-C8 90°; C10-C11-C12-O13 180°                                                               4.04
5          C1-P2-C4-S5 69°; P2-C4-S5-C6 -174°; C4-S5-C6-C7 -85°; S5-C6-C7-C8 136°; C10-C11-C12-O13 0°                                                                4.29

## NCCOC(=S)Cc1cccs1

conformer  shape                                                                                    relative energy (kJ/mol)
1          H13-N1-C2-C3 55°; N1-C2-C3-O4 -62°; C2-C3-O4-C5 172°; C3-O4-C5-S6 4°; O4-C5-C7-C8 68°    0.00
2          H13-N1-C2-C3 -178°; N1-C2-C3-O4 -65°; C2-C3-O4-C5 173°; C3-O4-C5-S6 4°; O4-C5-C7-C8 65°  0.25
3          H13-N1-C2-C3 56°; N1-C2-C3-O4 56°; C2-C3-O4-C5 83°; C3-O4-C5-S6 9°; O4-C5-C7-C8 68°      2.63
4          H13-N1-C2-C3 -66°; N1-C2-C3-O4 64°; C2-C3-O4-C5 179°; C3-O4-C5-S6 0°; O4-C5-C7-C8 75°    3.94
5          H13-N1-C2-C3 60°; N1-C2-C3-O4 62°; C2-C3-O4-C5 180°; C3-O4-C5-S6 2°; O4-C5-C7-C8 67°     4.42

## O=C(Nc1cccc(F)c1)c1cc(OC(F)(F)F)ccn1

conformer  shape                                                                                                                            relative energy (kJ/mol)
1          O1-C2-N3-C4 1°; C2-N3-C4-C5 180°; O1-C2-C11-C12 0°; C12-C13-O14-C15 -179°; C13-O14-C15-F16 61°; hydrogen bond N3-H···N21 2.11 Å  0.00
2          O1-C2-N3-C4 -1°; C2-N3-C4-C5 1°; O1-C2-C11-C12 1°; C12-C13-O14-C15 1°; C13-O14-C15-F16 60°; hydrogen bond N3-H···N21 2.11 Å      0.44
3          O1-C2-N3-C4 0°; C2-N3-C4-C5 -1°; O1-C2-C11-C12 0°; C12-C13-O14-C15 179°; C13-O14-C15-F16 -180°; hydrogen bond N3-H···N21 2.11 Å  1.09

## CC(O)(O)C[Si](C)(C)C

conformer  shape                                                                        relative energy (kJ/mol)
1          C1-C2-O3-H13 56°; C1-C2-O4-H14 179°; C1-C2-C5-Si6 169°; C2-C5-Si6-C7 -80°    0.00
2          C1-C2-O3-H13 -60°; C1-C2-O4-H14 -177°; C1-C2-C5-Si6 -56°; C2-C5-Si6-C7 -45°  3.89
3          C1-C2-O3-H13 61°; C1-C2-O4-H14 175°; C1-C2-C5-Si6 60°; C2-C5-Si6-C7 52°      4.20
4          C1-C2-O3-H13 58°; C1-C2-O4-H14 -178°; C1-C2-C5-Si6 -56°; C2-C5-Si6-C7 -164°  5.73
5          C1-C2-O3-H13 44°; C1-C2-O4-H14 -45°; C1-C2-C5-Si6 180°; C2-C5-Si6-C7 -180°   12.98